# Computed enthalpies of isomers of C15H23BO5 (isolated molecules, 298.15 K, from a machine-learned potential, ±1.3 kJ/mol)

isomer,relative enthalpy (kJ/mol)
C#C[C@@]1(B(O)O)CCO[C@@H]2[C@@H](CCO)C[C@H](C(C)=O)[C@@H]2C1,0.0
C#C[C@@]1(B(O)O)CCO[C@@H]2[C@@H](CCO)C[C@H](C(C)=O)[C@H]2C1,0.2
C#C[C@@]1(B(O)O)CCO[C@@H]2[C@@H](CCO)C[C@@H](C(C)=O)[C@H]2C1,5.8
C#C[C@@]1(B(O)O)CCO[C@@H]2[C@H](CCO)C[C@@H](C(C)=O)[C@H]2C1,24.9